Calculated geometry (gas phase, Å, at the energy minimum)

CC(=O)C[C@@H]1C(=O)OC[C@H]1[C@H]1CO1, C9H12O4

Rotational constants (GHz): 0.880, 0.754, 0.438

25
CC(=O)C[C@@H]1C(=O)OC[C@H]1[C@H]1CO1 C9H12O4
H -2.794 1.993 0.609
H 0.089 0.716 -3.281
H -1.251 2.863 0.754
C -1.743 1.895 0.860
H 0.895 1.082 0.998
O -1.541 1.594 -2.227
C -0.520 1.324 -1.258
C -0.624 0.617 2.390
H -1.036 -0.462 -2.432
O -0.335 0.138 3.448
C 0.054 0.381 1.051
H -0.226 -1.745 0.778
C 0.587 -1.030 0.931
O -1.653 1.481 2.234
H -1.710 -0.016 -0.119
C -1.020 0.814 0.058
O 2.066 -0.248 -0.769
H 1.060 -1.318 1.875
C -0.610 0.533 -2.478
H 2.838 -2.611 -1.200
C 1.611 -1.198 -0.169
C 2.042 -2.610 -0.463
H 0.253 2.083 -1.204
H 2.376 -3.098 0.452
H 1.191 -3.180 -0.838

CC(=O)C[C@@H]1C(=O)OC[C@H]1NC(C)=O, C9H13NO4

Rotational constants (GHz): 0.751, 0.576, 0.345

27
CC(=O)C[C@@H]1C(=O)OC[C@H]1NC(C)=O C9H13NO4
H -1.654 -2.027 -1.341
C -1.316 -1.070 -0.935
O 1.050 1.814 2.615
C 0.662 -1.070 2.254
O -1.099 -3.521 0.610
H 2.297 2.740 -0.283
H -2.192 -0.633 -0.447
H -1.623 0.735 -3.890
N 0.970 0.778 0.616
C -1.949 -0.015 -3.177
H 1.735 -1.212 2.119
C -0.927 -0.173 -2.087
C 2.130 2.908 0.778
C -0.209 -1.318 0.069
C 0.078 -0.243 1.108
H 3.087 2.994 1.286
H -0.861 0.206 1.450
C 1.337 1.804 1.429
H 0.722 -1.542 -0.463
H 1.594 3.844 0.918
H -2.082 -0.971 -3.684
H 1.054 0.863 -0.386
O 0.153 0.382 -2.139
O 0.002 -2.349 2.167
H -2.915 0.260 -2.754
C -0.507 -2.532 0.935
H 0.463 -0.652 3.232

CC(=O)C[C@@H]1C(=O)OC[C@@H]1P(C)C, C9H15O3P

Rotational constants (GHz): 0.904, 0.611, 0.473

28
CC(=O)C[C@@H]1C(=O)OC[C@@H]1P(C)C C9H15O3P
C 0.245 1.833 -1.852
C 1.075 0.405 -0.101
C -1.964 -0.066 -0.999
H 2.078 -2.758 1.675
P 0.556 -1.018 0.959
H 1.704 0.257 2.723
H 1.911 0.904 0.396
O 1.231 1.075 -2.373
O -1.345 -0.453 -1.965
C -1.469 1.097 -0.168
H 1.008 -0.899 -1.864
C 1.539 -0.020 -1.500
H -4.016 0.080 -0.394
H -3.607 -1.387 -1.327
H -1.668 0.898 0.887
O -0.300 2.706 -2.463
H -0.047 0.540 2.734
C 2.131 -1.962 0.934
H 0.599 -0.963 3.385
H -3.101 -1.216 0.369
H 0.189 2.365 0.182
H 2.991 -1.328 1.158
C 0.728 -0.215 2.603
C -3.263 -0.688 -0.572
H -2.084 1.961 -0.441
H 2.272 -2.425 -0.041
C -0.005 1.460 -0.394
H 2.611 -0.183 -1.553